Calculated electron affinities of radicals (isolated molecules, 298.15 K, ±0.4 kcal/mol)

| radical | anion | electron affinity (kcal/mol) |
| --- | --- | --- |
| CCC[CH]C#N | CCC[CH-]C#N | 31.8 |
| CCC[CH]C(=O)O | CCC[CH-]C(=O)O | 39.2 |
| CCCCC([O])=O | CCCCC(=O)[O-] | 77.5 |
| CCC[CH]C(C)=O | CCC[CH-]C(C)=O | 39.0 |
| [CH2]C(=O)CCCC | [CH2-]C(=O)CCCC | 42.9 |
| CCCC[CH]C(=O)O | CCCC[CH-]C(=O)O | 40.9 |
| CCCCCC([O])=O | CCCCCC(=O)[O-] | 77.5 |
| CCCCC[NH] | CCCCC[NH-] | 16.5 |